Bond strengths, computed (gas phase, 298.15 K, machine-learned potential, ±2 kJ/mol):

**C=COC(C=CCO)c1ccc(C)cc1**

| bond | radicals formed | bond dissociation enthalpy (kJ/mol) |
| --- | --- | --- |
| C-H | [CH]=COC(C=CCO)c1ccc(C)cc1 + [H] | 476.1 |
| C-H | C=COC(C=CCO)c1[c]cc(C)cc1 + [H] | 471.5 |
| C-H | C=COC(C=CCO)c1c[c]c(C)cc1 + [H] | 470.7 |
| C-H | C=[C]OC(C=CCO)c1ccc(C)cc1 + [H] | 459.1 |
| C-H | C=COC([C]=CCO)c1ccc(C)cc1 + [H] | 458.8 |
| C-H | C=COC(C=[C]CO)c1ccc(C)cc1 + [H] | 453.3 |
| O-H | C=COC(C=CC[O])c1ccc(C)cc1 + [H] | 442.8 |
| C-C | C=COC(C=CCO)c1cc[c]cc1 + [CH3] | 433.1 |
| C-O | [CH]=C + Cc1ccc(C([O])C=CCO)cc1 | 425.5 |
| C-C | [CH]=CC(OC=C)c1ccc(C)cc1 + [CH2]O | 411.8 |
| C-H | [CH2]c1ccc(C(C=CCO)OC=C)cc1 + [H] | 380.2 |
| C-C | C=CO[CH]c1ccc(C)cc1 + [CH]=CCO | 366.3 |
| C-C | C=CO[CH]C=CCO + Cc1cc[c]cc1 | 362.5 |
| C-H | C=COC(C=C[CH]O)c1ccc(C)cc1 + [H] | 339.1 |
| C-H | C=CO[C](C=CCO)c1ccc(C)cc1 + [H] | 335.0 |
| C-O | [CH2]C=CC(OC=C)c1ccc(C)cc1 + [OH] | 333.2 |
| C-O | C=C[O] + Cc1ccc([CH]C=CCO)cc1 | 197.4 |

**O=C1OCC1Br**

| bond | radicals formed | bond dissociation enthalpy (kJ/mol) |
| --- | --- | --- |
| C-H | O=C1O[CH]C1Br + [H] | 421.1 |
| C-H | O=C1OC[C]1Br + [H] | 400.1 |
| C-Br | O=C1[CH]CO1 + [Br] | 276.2 |

**COP(=O)(CC=CCSC)OC**

| bond | radicals formed | bond dissociation enthalpy (kJ/mol) |
| --- | --- | --- |
| C-H | COP(=O)(C[C]=CCSC)OC + [H] | 460.6 |
| O-P | C[O] + CO[P](=O)CC=CCSC | 459.5 |
| C-H | COP(=O)(CC=[C]CSC)OC + [H] | 459.1 |
| C-C | [CH2]P(=O)(OC)OC + [CH]=CCSC | 430.5 |
| C-H | [CH2]OP(=O)(CC=CCSC)OC + [H] | 418.1 |
| C-C | [CH]=CCP(=O)(OC)OC + [CH2]SC | 399.4 |
| C-H | [CH2]SCC=CCP(=O)(OC)OC + [H] | 393.4 |
| C-O | [CH3] + COP([O])(=O)CC=CCSC | 376.4 |
| C-H | COP(=O)([CH]C=CCSC)OC + [H] | 363.3 |
| C-H | COP(=O)(CC=C[CH]SC)OC + [H] | 345.6 |
| C-P | CO[P](=O)OC + [CH2]C=CCSC | 326.5 |
| C-S | COP(=O)(CC=CC[S])OC + [CH3] | 312.8 |
| C-S | [CH2]C=CCP(=O)(OC)OC + C[S] | 249.5 |